## Electron affinities of radicals, computed (gas phase, 298.15 K, machine-learned potential, ±2 kJ/mol)

| radical | anion | electron affinity (kJ/mol) |
| --- | --- | --- |
| [CH2]S(=O)(=O)c1ccccc1C(N)=O | [CH2-]S(=O)(=O)c1ccccc1C(N)=O | 268 |
| CS(=O)(=O)c1ccccc1C([NH])=O | CS(=O)(=O)c1ccccc1C([NH-])=O | 332 |